Conformers of CCO[C@@]12NCN[C@@]13[C@H](CC[C@@H]3S)[C@@H](C(N)=O)N2 (calculated, isolated molecules, atoms numbered as in the SMILES, hydrogens last, from a machine-learned potential, ±0.4 kJ/mol)

conformer: shape | energy above the lowest (kJ/mol)
1: C1-C2-O3-C4 180°; C2-O3-C4-N5 54°; C11-C12-S13-H34 98°; C9-C14-C15-N16 79°; C14-C15-N16-H36 -20°; hydrogen bond N16-H···O3 2.03 Å | 0.00
2: C1-C2-O3-C4 -175°; C2-O3-C4-N5 67°; C11-C12-S13-H34 -65°; C9-C14-C15-N16 174°; C14-C15-N16-H36 170° | 1.55
3: C1-C2-O3-C4 59°; C2-O3-C4-N5 42°; C11-C12-S13-H34 64°; C9-C14-C15-N16 -41°; C14-C15-N16-H36 12°; hydrogen bond N18-H···O17 2.23 Å | 2.10
4: C1-C2-O3-C4 63°; C2-O3-C4-N5 45°; C11-C12-S13-H34 -64°; C9-C14-C15-N16 171°; C14-C15-N16-H36 20° | 7.94